Calculated electron affinities of radicals (gas phase, 298.15 K, ±0.5 kcal/mol)

| radical | anion | electron affinity (kcal/mol) |
| --- | --- | --- |
| [CH2]C(=O)CC(OC)OC | [CH2-]C(=O)CC(OC)OC | 47.3 |
| COC([CH]C(C)=O)OC | COC([CH-]C(C)=O)OC | 49.8 |
| COC([CH]C=O)OC | COC([CH-]C=O)OC | 51.0 |
| COC(C)([S])OC | COC(C)([S-])OC | 58.2 |